# Calculated bond strengths (isolated molecules, 298.15 K, some bonds left out, from a machine-learned potential, ±0.4 kcal/mol)

## CC(C)CC=CCl

bond	radicals formed	bond dissociation enthalpy (kcal/mol)
C-H	CC(C)CC=[C]Cl + hydrogen atom, [H]	109.1
C-H	CC(C)C[C]=CCl + hydrogen atom, [H]	108.0
C-C	[CH2]C(C)C + [CH]=CCl	102.9
C-H	[CH2]C(C)CC=CCl + hydrogen atom, [H]	101.8
C-H	C[C](C)CC=CCl + hydrogen atom, [H]	97.3
C-Cl	[CH]=CCC(C)C + chlorine atom, [Cl]	95.8
C-C	methyl radical, [CH3] + C[CH]CC=CCl	88.9
C-H	CC(C)[CH]C=CCl + hydrogen atom, [H]	85.7
C-C	isopropyl radical, C[CH]C + [CH2]C=CCl	72.6

## NC(=S)NS

bond	radicals formed	bond dissociation enthalpy (kcal/mol)
N-H	[NH]C(=S)NS + hydrogen atom, [H]	99.7
C-N	amino radical, [NH2] + S=[C]NS	95.5
N-H	NC(=S)[N]S + hydrogen atom, [H]	83.8
C-N	N[C]=S + [NH]S	76.2
S-H	NC(=S)N[S] + hydrogen atom, [H]	71.5
N-S	[NH]C(N)=S + sulfanyl radical, [SH]	60.1

## CC1CC(=O)N(Cl)C1

bond	radicals formed	bond dissociation enthalpy (kcal/mol)
C-H	[CH2]C1CC(=O)N(Cl)C1 + hydrogen atom, [H]	102.0
C-H	C[C]1CC(=O)N(Cl)C1 + hydrogen atom, [H]	96.9
C-H	CC1[CH]C(=O)N(Cl)C1 + hydrogen atom, [H]	95.4
C-H	CC1[CH]N(Cl)C(=O)C1 + hydrogen atom, [H]	94.8
C-C	methyl radical, [CH3] + O=C1C[CH]CN1Cl	89.1
Cl-N	CC1C[N]C(=O)C1 + chlorine atom, [Cl]	64.0

## C#CCC=CCBr

bond	radicals formed	bond dissociation enthalpy (kcal/mol)
C-H	[C]#CCC=CCBr + hydrogen atom, [H]	133.5
C-H	C#CC[C]=CCBr + hydrogen atom, [H]	110.2
C-C	[C]#C + [CH2]C=CCBr	109.2
C-H	C#CCC=[C]CBr + hydrogen atom, [H]	108.3
C-C	[CH]=CCC#C + [CH2]Br	102.0
C-C	C#C[CH2] + [CH]=CCBr	90.5
C-H	C#CCC=C[CH]Br + hydrogen atom, [H]	85.6
C-H	C#C[CH]C=CCBr + hydrogen atom, [H]	78.3
C-Br	C#CCC=C[CH2] + bromine atom, [Br]	56.7

## CCOC(=O)COO

bond	radicals formed	bond dissociation enthalpy (kcal/mol)
C-H	[CH2]COC(=O)COO + hydrogen atom, [H]	103.0
C-O	CC[O] + O=[C]COO	101.1
C-H	C[CH]OC(=O)COO + hydrogen atom, [H]	98.3
C-O	ethyl radical, [CH2]C + [O]C(=O)COO	92.8
C-C	methyl radical, [CH3] + [CH2]OC(=O)COO	91.0
O-H	CCOC(=O)CO[O] + hydrogen atom, [H]	90.4
C-O	[CH2]C(=O)OCC + [O]O	66.0
O-O	CCOC(=O)C[O] + hydroxyl radical, [OH]	47.9

## CCOC1CCCC1S

bond	radicals formed	bond dissociation enthalpy (kcal/mol)
C-H	[CH2]COC1CCCC1S + hydrogen atom, [H]	102.6
C-H	CCOC1[CH]CCC1S + hydrogen atom, [H]	97.8
C-H	CCOC1CC[CH]C1S + hydrogen atom, [H]	96.6
C-H	CCOC1C[CH]CC1S + hydrogen atom, [H]	96.5
C-H	C[CH]OC1CCCC1S + hydrogen atom, [H]	95.0
C-H	CCO[C]1CCCC1S + hydrogen atom, [H]	92.4
C-H	CCOC1CCC[C]1S + hydrogen atom, [H]	90.8
S-H	CCOC1CCCC1[S] + hydrogen atom, [H]	87.4
C-C	methyl radical, [CH3] + [CH2]OC1CCCC1S	86.9
C-O	ethyl radical, [CH2]C + [O]C1CCCC1S	85.2
C-O	CC[O] + SC1[CH]CCC1	84.3
C-S	CCOC1[CH]CCC1 + sulfanyl radical, [SH]	72.9

## C#Cc1conc1NC

bond	radicals formed	bond dissociation enthalpy (kcal/mol)
C-C	[C]#C + CNc1[c]con1	148.8
C-H	[C]#Cc1conc1NC + hydrogen atom, [H]	127.6
C-H	C#Cc1[c]onc1NC + hydrogen atom, [H]	118.4
C-N	C#Cc1[c]noc1 + C[NH]	109.9
N-H	C#Cc1conc1[N]C + hydrogen atom, [H]	94.4
C-H	C#Cc1conc1N[CH2] + hydrogen atom, [H]	93.2
C-N	C#Cc1conc1[NH] + methyl radical, [CH3]	78.8

## C=CCSC=CBr

bond	radicals formed	bond dissociation enthalpy (kcal/mol)
C-H	[CH]=CCSC=CBr + hydrogen atom, [H]	111.4
C-H	C=CCSC=[C]Br + hydrogen atom, [H]	109.2
C-H	C=[C]CSC=CBr + hydrogen atom, [H]	107.8
C-H	C=CCS[C]=CBr + hydrogen atom, [H]	103.2
C-C	vinyl radical, [CH]=C + [CH2]SC=CBr	94.6
C-S	C=CC[S] + [CH]=CBr	86.5
C-H	C=C[CH]SC=CBr + hydrogen atom, [H]	84.4
C-Br	[CH]=CSCC=C + bromine atom, [Br]	81.1
C-S	allyl radical, [CH2]C=C + [S]C=CBr	53.4